Distorted molecules, calculated positions (Å), relaxed positions (Å), forces (eV/Å, ±0.009) and work on the way back, half of force times distance (eV). Atoms in the order of the SMILES, hydrogens last

# COC(=O)[C@H]1C[C@H]1/C=C\S(C)(=O)=O

C1: at (-0.379, 1.975, 3.941); relaxed (-0.371, 1.977, 3.918); force (0.370, -0.072, -1.242); work (0.016)
O2: at (0.570, 1.311, 3.094); relaxed (0.545, 1.302, 3.047); force (-0.913, -1.298, -1.023); work (0.041)
C3: at (0.001, 0.273, 2.392); relaxed (0.016, 0.275, 2.371); force (0.237, 0.351, 0.266); work (-0.001)
O4: at (-1.157, -0.079, 2.507); relaxed (-1.134, -0.078, 2.486); force (0.818, 0.443, 0.058); work (0.009)
C5: at (1.001, -0.353, 1.482); relaxed (1.022, -0.348, 1.480); force (1.412, 1.196, 1.502); work (0.016)
C6: at (0.760, -1.747, 1.029); relaxed (0.789, -1.756, 1.029); force (1.535, -1.894, 0.643); work (0.031)
C7: at (0.645, -0.670, 0.072); relaxed (0.654, -0.648, 0.023); force (1.316, 1.445, -3.746); work (0.114)
C8: at (-0.681, -0.335, -0.466); relaxed (-0.685, -0.314, -0.475); force (-0.993, 0.516, -0.874); work (0.011)
C9: at (-1.055, 0.121, -1.695); relaxed (-1.031, 0.136, -1.687); force (1.023, -0.335, 0.473); work (0.012)
S10: at (0.050, 0.481, -3.056); relaxed (0.041, 0.510, -3.024); force (1.350, 0.602, 2.325); work (0.040)
C11: at (-0.084, -0.907, -4.067); relaxed (-0.092, -0.916, -4.059); force (0.317, -1.165, 0.938); work (0.008)
O12: at (-0.516, 1.597, -3.724); relaxed (-0.545, 1.612, -3.726); force (-0.456, 0.665, -0.681); work (0.012)
O13: at (1.430, 0.583, -2.581); relaxed (1.401, 0.587, -2.571); force (-1.433, -0.398, -0.553); work (0.017)
H14: at (-1.185, 2.390, 3.349); relaxed (-1.192, 2.398, 3.343); force (-0.101, 0.095, -0.055); work (0.001)
H15: at (-0.764, 1.277, 4.630); relaxed (-0.769, 1.286, 4.656); force (-0.468, -0.575, 0.958); work (0.011)
H16: at (0.221, 2.727, 4.371); relaxed (0.207, 2.759, 4.395); force (0.254, 0.909, 0.806); work (0.022)
H17: at (2.062, 0.006, 1.632); relaxed (2.034, -0.010, 1.633); force (-1.505, -0.544, -0.134); work (0.025)
H18: at (1.644, -2.406, 0.953); relaxed (1.646, -2.405, 0.950); force (-0.687, 0.466, 0.084); work (-0.001)
H19: at (-0.129, -2.229, 1.368); relaxed (-0.127, -2.208, 1.378); force (-0.471, -0.091, 0.211); work (0.000)
H20: at (1.524, -0.484, -0.667); relaxed (1.473, -0.502, -0.663); force (-1.794, -0.470, 1.436); work (0.053)
H21: at (-1.511, -0.461, 0.230); relaxed (-1.492, -0.457, 0.235); force (0.194, 0.007, -0.027); work (0.002)
H22: at (-2.086, 0.365, -1.948); relaxed (-2.066, 0.339, -1.927); force (0.241, -0.166, 0.188); work (0.007)
H23: at (0.321, -1.763, -3.512); relaxed (0.298, -1.779, -3.528); force (-0.122, 0.222, -0.223); work (0.001)
H24: at (-1.109, -1.074, -4.310); relaxed (-1.132, -1.058, -4.339); force (-0.636, -0.045, -0.309); work (0.011)
H25: at (0.519, -0.703, -4.911); relaxed (0.510, -0.702, -4.940); force (0.509, 0.138, -1.019); work (0.013)

Sum of the work: 0.471 eV. Energy above the relaxed shape: 0.483 eV

# CO/C(C)=C/CF

C1: at (0.892, -1.458, 1.656); relaxed (0.892, -1.458, 1.656); force (-0.850, -2.630, 2.559); work (0.000)
O2: at (-0.379, -1.135, 1.123); relaxed (-0.379, -1.135, 1.123); force (0.154, -0.247, 0.279); work (0.000)
C3: at (-0.426, -0.188, 0.152); relaxed (-0.426, -0.188, 0.152); force (0.048, 0.052, -0.048); work (0.000)
C4: at (-1.844, 0.002, -0.273); relaxed (-1.844, 0.002, -0.273); force (-0.002, -0.014, -0.004); work (0.000)
C5: at (0.653, 0.455, -0.323); relaxed (0.653, 0.455, -0.323); force (-0.015, 0.008, -0.013); work (0.000)
C6: at (0.600, 1.495, -1.380); relaxed (0.600, 1.495, -1.380); force (-0.043, -0.029, -0.021); work (0.000)
F7: at (0.975, 0.964, -2.622); relaxed (0.975, 0.964, -2.622); force (-0.003, 0.007, 0.025); work (0.000)
H8: at (0.661, -2.446, 2.634); relaxed (0.714, -2.218, 2.408); force (0.794, 3.246, -3.209); work (0.754)
H9: at (1.550, -1.854, 0.881); relaxed (1.550, -1.854, 0.881); force (-0.071, -0.233, 0.171); work (0.000)
H10: at (1.356, -0.585, 2.116); relaxed (1.356, -0.585, 2.116); force (-0.079, -0.170, 0.226); work (0.000)
H11: at (-2.429, 0.401, 0.554); relaxed (-2.429, 0.401, 0.554); force (-0.008, 0.004, 0.010); work (0.000)
H12: at (-1.936, 0.663, -1.128); relaxed (-1.936, 0.663, -1.128); force (0.008, -0.001, 0.011); work (0.000)
H13: at (-2.266, -0.967, -0.536); relaxed (-2.266, -0.967, -0.536); force (0.000, -0.003, -0.001); work (0.000)
H14: at (1.635, 0.206, 0.048); relaxed (1.635, 0.206, 0.048); force (0.026, -0.005, 0.010); work (0.000)
H15: at (-0.394, 1.918, -1.504); relaxed (-0.394, 1.918, -1.504); force (0.022, -0.003, 0.001); work (0.000)
H16: at (1.299, 2.301, -1.170); relaxed (1.299, 2.301, -1.170); force (0.021, 0.019, 0.003); work (0.000)

Sum of the work: 0.754 eV. Energy above the relaxed shape: 1.016 eV

# OB(O)[C@H]1CC[C@@H](C2CCC2)C1

O1: at (3.160, -1.670, 0.719); relaxed (3.183, -1.786, 0.751); force (8.127, 3.806, 4.754); work (-0.051)
B2: at (2.286, -2.314, 0.244); relaxed (2.256, -2.440, -0.016); force (-8.065, -8.528, -7.761); work (1.667)
O3: at (2.587, -3.840, -0.167); relaxed (2.434, -3.778, -0.203); force (-28.364, 23.759, -20.613); work (3.277)
C4: at (0.853, -1.630, -0.524); relaxed (0.987, -1.746, -0.637); force (10.465, -2.960, -4.743); work (1.141)
C5: at (-0.182, -1.820, 0.285); relaxed (-0.246, -1.828, 0.284); force (-10.463, -2.278, -2.139); work (0.345)
C6: at (-1.404, -0.881, -0.441); relaxed (-1.245, -0.869, -0.368); force (3.141, 3.447, 6.410); work (0.504)
C7: at (-0.438, 0.277, -0.971); relaxed (-0.393, 0.258, -1.003); force (0.662, -1.720, -0.083); work (0.033)
C8: at (-0.633, 1.611, -0.460); relaxed (-0.560, 1.625, -0.364); force (6.125, -0.824, 2.629); work (0.344)
C9: at (-1.887, 2.135, -0.264); relaxed (-1.948, 2.301, -0.302); force (-0.212, 11.991, -2.166); work (1.043)
C10: at (-1.471, 2.842, 1.090); relaxed (-1.556, 2.877, 1.075); force (-2.039, -0.391, -1.323); work (0.090)
C11: at (-0.506, 1.711, 1.239); relaxed (-0.471, 1.781, 1.175); force (1.639, 1.448, -0.059); work (0.081)
C12: at (1.140, -0.184, -0.947); relaxed (1.066, -0.238, -0.895); force (-4.686, -2.301, -1.441); work (0.198)
H13: at (3.001, -0.803, 1.006); relaxed (3.006, -0.848, 0.824); force (-0.208, 1.722, 0.326); work (-0.069)
H14: at (3.051, -4.183, 0.208); relaxed (3.214, -4.095, 0.256); force (27.229, -19.577, 21.921); work (1.884)
H15: at (0.939, -2.266, -1.488); relaxed (0.729, -2.251, -1.572); force (-0.908, 0.747, 1.435); work (0.041)
H16: at (-0.120, -1.505, 1.193); relaxed (0.021, -1.471, 1.283); force (0.685, 2.205, 5.713); work (0.343)
H17: at (-0.756, -2.792, 0.348); relaxed (-0.631, -2.842, 0.387); force (1.485, 0.446, -0.203); work (0.078)
H18: at (-1.766, -1.445, -1.170); relaxed (-1.796, -1.397, -1.146); force (-1.959, -2.120, -3.112); work (-0.059)
H19: at (-2.245, -0.540, 0.436); relaxed (-1.981, -0.490, 0.341); force (2.271, -0.887, -2.746); work (0.408)
H20: at (-0.580, 0.392, -1.973); relaxed (-0.660, 0.354, -2.059); force (-0.861, -0.102, -3.178); work (0.173)
H21: at (0.131, 2.361, -0.971); relaxed (0.148, 2.319, -0.825); force (-1.441, -1.394, 1.413); work (0.120)
H22: at (-2.655, 1.605, -0.190); relaxed (-2.741, 1.559, -0.206); force (-6.028, -5.015, 0.959); work (0.367)
H23: at (-2.293, 3.030, -1.117); relaxed (-2.209, 2.998, -1.097); force (1.142, -2.481, 1.870); work (0.106)
H24: at (-2.251, 2.955, 1.789); relaxed (-2.318, 2.907, 1.849); force (-1.170, -0.681, 1.130); work (0.089)
H25: at (-1.157, 3.845, 1.101); relaxed (-1.109, 3.866, 0.978); force (1.301, 1.164, -1.083); work (0.110)
H26: at (-1.060, 1.068, 1.927); relaxed (-0.855, 0.896, 1.684); force (0.594, -1.160, -0.815); work (0.260)
H27: at (0.437, 2.047, 1.720); relaxed (0.489, 2.051, 1.610); force (-0.199, -0.688, -0.401); work (0.016)
H28: at (1.534, 0.283, -0.144); relaxed (1.529, 0.265, -0.036); force (1.913, 2.171, 2.140); work (0.091)
H29: at (1.622, -0.107, -1.948); relaxed (1.659, 0.020, -1.772); force (-0.174, 0.200, 1.166); work (0.112)

Sum of the work: 12.742 eV. Energy above the relaxed shape: 11.829 eV

# N#CC(O)(C#N)C[SiH3]

N1: at (2.005, 1.054, 1.709); relaxed (2.025, 1.050, 1.681); force (0.901, 0.575, 0.337); work (0.003)
C2: at (1.098, 0.462, 1.335); relaxed (1.101, 0.462, 1.311); force (-1.108, -0.707, -0.282); work (0.002)
C3: at (-0.077, -0.304, 0.849); relaxed (-0.067, -0.308, 0.815); force (0.183, -0.268, -0.962); work (0.018)
O4: at (0.359, -1.595, 0.347); relaxed (0.335, -1.573, 0.344); force (-1.659, 2.580, -1.534); work (0.051)
C5: at (-1.064, -0.442, 1.954); relaxed (-1.027, -0.454, 1.936); force (1.244, -0.046, -1.127); work (0.033)
N6: at (-1.808, -0.587, 2.812); relaxed (-1.795, -0.589, 2.791); force (-0.848, -0.111, 0.878); work (-0.015)
C7: at (-0.737, 0.440, -0.358); relaxed (-0.723, 0.422, -0.356); force (0.582, -0.174, 0.748); work (0.006)
Si8: at (0.297, 0.404, -1.939); relaxed (0.316, 0.406, -1.938); force (1.056, 0.202, 0.226); work (0.010)
H9: at (0.715, -2.069, 1.044); relaxed (0.748, -2.068, 1.058); force (1.120, -1.502, 2.123); work (0.033)
H10: at (-0.915, 1.489, -0.070); relaxed (-0.932, 1.450, -0.058); force (-0.128, -0.459, -0.041); work (0.010)
H11: at (-1.673, -0.083, -0.516); relaxed (-1.680, -0.064, -0.553); force (-0.307, 0.176, -0.158); work (0.006)
H12: at (-0.231, 1.435, -2.840); relaxed (-0.252, 1.436, -2.826); force (-0.110, 0.073, -0.039); work (0.001)
H13: at (0.234, -0.903, -2.588); relaxed (0.237, -0.907, -2.594); force (-0.070, -0.166, -0.066); work (0.000)
H14: at (1.755, 0.734, -1.626); relaxed (1.714, 0.737, -1.613); force (-0.856, -0.175, -0.103); work (0.017)

Sum of the work: 0.175 eV. Energy above the relaxed shape: 0.173 eV

# CC(=O)NCC(=O)C[C@H](O)C=O

C1: at (-1.629, 1.968, 2.094); relaxed (-1.627, 1.993, 2.096); force (1.281, 2.588, 0.878); work (0.035)
C2: at (-0.404, 2.050, 1.181); relaxed (-0.432, 2.057, 1.179); force (-1.469, -0.095, 0.467); work (0.020)
O3: at (0.616, 2.594, 1.518); relaxed (0.609, 2.603, 1.500); force (0.909, 0.319, 0.285); work (-0.004)
N4: at (-0.599, 1.532, -0.055); relaxed (-0.613, 1.486, -0.046); force (-0.744, -1.223, -0.124); work (0.033)
C5: at (0.505, 1.407, -0.968); relaxed (0.461, 1.411, -1.002); force (-1.526, 0.035, -2.110); work (0.070)
C6: at (0.973, -0.022, -1.209); relaxed (0.962, -0.001, -1.219); force (0.120, 0.788, -0.672); work (0.011)
O7: at (1.203, -0.398, -2.356); relaxed (1.206, -0.402, -2.342); force (-0.173, -0.014, 1.143); work (0.008)
C8: at (1.206, -0.879, 0.007); relaxed (1.179, -0.897, -0.019); force (-2.566, -0.539, -0.107); work (0.041)
C9: at (0.703, -2.293, -0.300); relaxed (0.691, -2.312, -0.303); force (-0.596, -0.334, -0.712); work (0.008)
O10: at (1.428, -2.971, -1.317); relaxed (1.433, -2.972, -1.305); force (0.075, 0.370, 0.284); work (0.002)
C11: at (-0.767, -2.332, -0.733); relaxed (-0.777, -2.330, -0.693); force (-1.488, 3.032, 1.072); work (0.032)
O12: at (-1.540, -1.342, -0.636); relaxed (-1.511, -1.370, -0.625); force (1.946, -2.496, -0.415); work (0.061)
H13: at (-2.106, 2.998, 2.115); relaxed (-2.097, 2.975, 2.119); force (0.605, -1.153, -0.054); work (0.016)
H14: at (-1.274, 1.778, 3.126); relaxed (-1.284, 1.762, 3.100); force (-0.336, -0.094, -0.653); work (0.011)
H15: at (-2.352, 1.298, 1.761); relaxed (-2.364, 1.260, 1.777); force (-1.121, -1.298, -0.385); work (0.028)
H16: at (-1.412, 0.898, -0.194); relaxed (-1.408, 0.888, -0.187); force (1.106, 0.780, 0.109); work (-0.001)
H17: at (1.322, 1.991, -0.611); relaxed (1.281, 2.011, -0.599); force (0.610, 0.470, 0.420); work (-0.005)
H18: at (0.162, 1.824, -1.963); relaxed (0.170, 1.812, -1.971); force (0.699, -0.512, 0.929); work (0.002)
H19: at (2.236, -0.950, 0.161); relaxed (2.253, -0.935, 0.173); force (1.665, 0.066, 0.548); work (0.018)
H20: at (0.644, -0.495, 0.902); relaxed (0.692, -0.488, 0.863); force (0.829, -0.188, -0.884); work (0.036)
H21: at (0.760, -2.914, 0.582); relaxed (0.787, -2.918, 0.602); force (0.126, -0.206, 0.375); work (0.006)
H22: at (1.504, -2.316, -2.025); relaxed (1.529, -2.335, -2.026); force (0.110, -0.072, -0.159); work (0.002)
H23: at (-1.131, -3.292, -1.087); relaxed (-1.135, -3.298, -1.075); force (-0.063, -0.226, -0.236); work (-0.001)

Sum of the work: 0.427 eV. Energy above the relaxed shape: 0.431 eV